Calculated geometry (gas phase, Å, at the energy minimum):

COCN1C[C@@]2(C)C(F)(F)OCN[C@@]2(B(O)O)C[C@@H]1C(F)(F)F, C11H18BF5N2O4:

41
COCN1C[C@@]2(C)C(F)(F)OCN[C@@]2(B(O)O)C[C@@H]1C(F)(F)F
C -0.6105 1.0307 -0.9718
H 2.9322 -1.1606 0.2533
O -0.2754 -1.7332 2.5748
H 1.7474 0.6117 1.3345
C -0.7804 1.8997 -2.2144
H -2.5258 -2.9260 -0.4486
H 2.0699 -0.8277 -1.2419
F -1.8638 1.5175 -2.9032
H -1.8751 -0.3461 0.8999
C 0.2898 4.5025 1.1126
F 0.9508 -3.2428 1.4894
H 2.1096 -2.4733 -0.6007
F 0.2663 1.8202 -3.0374
N 0.6832 1.2288 -0.3284
H 1.0669 3.1917 -0.9070
H 1.2734 4.6647 1.5637
H -0.4768 4.8557 1.7952
H -1.4842 -3.1241 1.6629
B -0.6937 -2.8745 -0.9642
C -0.7420 -0.4339 -1.3984
O 0.3120 -3.4273 -1.6883
F 1.8830 -1.5843 2.5332
N -1.6858 -1.3146 0.6768
C -0.5382 -1.4395 -0.2550
H 0.2316 5.0699 0.1792
F -0.9636 3.1940 -1.9228
H -2.2851 -1.8333 2.5936
C 2.0532 -1.4246 -0.3340
H 0.0244 -4.2347 -2.1214
C 0.7985 0.3749 0.8552
O 0.0532 3.1312 0.8852
C -1.4948 -2.0571 1.8855
H -0.0032 -0.6279 -2.1763
H 0.0102 0.5957 1.5829
H -1.4410 1.3256 -0.3144
H 1.9983 2.5820 0.4724
H -1.7303 -0.5938 -1.8277
C 0.7971 -1.1110 0.4776
O -1.9119 -3.4774 -0.9490
C 1.0121 2.5838 -0.0027
C 0.8188 -1.9125 1.7799

Rotational constants (GHz): 0.387, 0.207, 0.165

COCN1C[C@@]2(C)C(F)(F)OCN[C@@]2(B(O)O)C[C@H]1C(F)(F)F, C11H18BF5N2O4:

41
COCN1C[C@@]2(C)C(F)(F)OCN[C@@]2(B(O)O)C[C@H]1C(F)(F)F
F -1.8420 -0.5903 3.3893
H 0.3772 0.0121 2.2731
N -0.7460 -0.9381 0.7909
N 0.9434 2.4988 -1.0498
C -2.1316 -3.3129 1.6511
C 1.3295 2.3545 -2.4149
F -1.0727 0.0220 -3.3707
O 3.1365 1.7889 0.3276
F -1.5187 1.6822 -2.0625
H 0.1852 2.2466 1.4479
C -1.6524 0.4499 2.5705
C 1.1677 -0.8397 -1.9068
H 0.1232 -2.1634 2.1905
C -0.9982 -0.6693 -0.6091
C -0.1284 -2.1987 1.1256
O 0.3764 1.6282 -3.2261
C -0.2195 1.4664 0.8026
H -1.1431 -1.6290 -1.1025
O -0.9663 -3.2875 0.8477
H 1.5829 -1.4617 -1.1212
H 2.7737 2.5878 -0.0808
F -2.7980 0.6540 1.9137
H -2.7610 -2.4416 1.4681
H 2.2800 1.8231 -2.4678
H -1.8692 -3.3397 2.7121
H 0.1013 3.0583 -0.9907
O 2.4110 -0.3771 0.8630
C -0.4931 0.8751 -2.5069
F -1.4364 1.5261 3.3428
H 1.9910 -0.3089 -2.3851
H -1.1616 1.8377 0.3929
H -2.6713 -4.2174 1.3883
H 1.4274 3.3276 -2.8855
H 0.7081 -1.4839 -2.6536
C 0.1242 0.1216 -1.3269
H 3.2855 -0.4111 1.2594
H 0.7781 -2.3996 0.5546
H -1.9383 -0.1261 -0.6992
C 0.7491 1.1963 -0.3599
C -0.4819 0.2065 1.6274
B 2.1783 0.8322 0.2806

Rotational constants (GHz): 0.365, 0.211, 0.196

COCN1C[C@@]2(C)C(F)(F)OCN[C@]2(B(O)O)C[C@H]1C(F)(F)F, C11H18BF5N2O4:

41
COCN1C[C@@]2(C)C(F)(F)OCN[C@]2(B(O)O)C[C@H]1C(F)(F)F
C 1.9004 0.4975 1.7664
C -1.1081 1.6798 -1.1971
H 2.5366 1.8125 3.9270
N -2.1741 -1.0229 -1.7916
C -1.0061 -0.8784 -0.9127
H -0.0198 -4.0415 -1.6414
O 0.9225 -2.4855 -0.1610
H 3.6238 2.2786 2.5969
C -1.8152 -1.0238 -3.1718
H -1.7189 -1.6747 0.9666
C -0.2370 0.4173 -1.3061
H 1.2605 1.6376 -0.3573
F -0.0570 -1.7341 2.9269
H -1.9773 1.6337 -1.8471
O -0.5801 -3.2703 -1.7584
H -0.5215 2.5447 -1.5006
C 2.6027 2.3573 2.9812
C 0.1146 0.2635 -2.7855
F 0.9710 -0.7962 -2.9474
H 1.9480 -0.0752 2.6939
H 2.8524 0.3784 1.2374
H -2.6992 -0.9258 -3.7914
H 2.3644 3.4022 3.1508
C -0.6057 -0.5197 2.8439
B -0.1412 -2.2548 -0.9628
O -0.9761 0.1065 -3.5737
O 1.6680 1.8601 2.0471
H -2.8450 -0.2888 -1.6034
H 1.0933 -1.7109 0.4123
F -0.0310 0.2436 3.7809
C 1.0161 0.5777 -0.4439
H -2.4401 -0.1480 0.5292
C -0.5029 0.0677 1.4406
F -1.8939 -0.6309 3.1895
F 0.7809 1.3418 -3.2448
H -1.2749 -1.9321 -3.4118
C -1.4986 -0.6990 0.5345
H -0.8123 1.1092 1.5591
H 1.8616 0.0671 -0.9052
N 0.8640 -0.0173 0.9100
H -1.4448 1.8534 -0.1790

Rotational constants (GHz): 0.421, 0.208, 0.176

CN(C)c1c(NCc2ccccc2)[nH]c2ccccc12, C17H19N3:

39
CN(C)c1c(NCc2ccccc2)[nH]c2ccccc12
H 0.3353 3.6840 0.7770
H 1.9291 2.8277 -2.5248
C -0.6065 -2.8350 1.8928
C 0.3000 0.3105 0.4471
C 1.2528 1.9930 -2.6462
C -2.8481 -2.0028 1.6536
C 0.8156 1.6332 -3.9127
N -0.3817 -0.3764 -0.5279
H 3.8000 2.6800 1.1189
H -1.1973 -1.0173 -3.1593
C -0.5194 -0.1858 -3.0211
N 0.2621 -0.0606 1.7824
H 3.5219 2.3755 -0.6058
C -1.0416 -0.3896 2.3491
H 0.4376 -2.6498 2.1041
H -0.3817 0.2974 -5.1001
H -1.8086 0.3390 2.0629
H 3.5256 1.0276 0.5444
C -3.2873 -3.2767 1.3045
H 1.9555 4.2107 1.2592
C -0.0759 0.1779 -1.7560
C -0.0598 0.5550 -4.1013
C -1.5078 -1.7719 1.9554
H 0.7563 0.6463 2.3109
H -0.8813 -1.2342 -0.3777
C 1.0261 1.3294 -0.1151
H -3.5503 -1.1792 1.6823
C -2.3842 -4.3316 1.2458
H -0.9352 -0.3440 3.4335
H 1.5621 4.0156 -0.4573
H -2.7213 -5.3198 0.9673
C 3.2413 2.0687 0.4102
C 1.3953 3.6053 0.5468
C 0.8091 1.2596 -1.5380
H -0.3344 -4.9220 1.4900
N 1.8133 2.2142 0.6682
C -1.0424 -4.1068 1.5397
H 1.1552 2.1941 -4.7721
H -4.3295 -3.4410 1.0697

Rotational constants (GHz): 0.557, 0.220, 0.174

CSc1nc(OC(C)C)c2nc(C(C)=O)nnc2n1, C11H13N5O2S:

32
CSc1nc(OC(C)C)c2nc(C(C)=O)nnc2n1
O -1.2310 -1.1672 0.6351
C -2.5298 -3.0188 1.2934
C -1.0096 2.4968 -4.6919
H -2.1759 -3.5751 0.4285
C 0.1315 0.3188 -0.5698
C -0.4423 1.3127 -2.4781
H -2.1384 -1.8621 3.7975
H 4.2357 1.7559 1.9943
H -2.7624 -3.7228 2.0907
N 1.6640 1.7834 -1.6720
C -1.9329 -1.2106 2.9492
C 4.5300 0.7134 2.0587
C 1.3785 0.9624 -0.6340
H -0.5460 -2.5518 2.0017
N -0.7999 0.4919 -1.5030
N 0.8458 -0.6893 1.4806
C -1.4810 -2.0443 1.7712
H -1.8254 2.5902 -5.4010
H 5.2956 0.5832 2.8197
H 4.8964 0.3775 1.0941
C 2.0187 0.0017 1.2939
H -3.4407 -2.4896 1.0184
S 3.1416 -0.2979 2.5860
C -1.4396 1.5770 -3.5861
H -0.7382 3.4706 -4.2876
O -2.5265 1.0523 -3.5472
H -2.8451 -0.6715 2.6966
H -0.1184 2.1068 -5.1810
H -1.1633 -0.5003 3.2419
N 2.3403 0.8020 0.3123
C -0.0770 -0.5458 0.5759
N 0.7454 1.9506 -2.5881

Rotational constants (GHz): 0.425, 0.246, 0.160

N#CN1NC[C@@H](C(=O)N[C@@H]2NCC[C@@H]3SCC[C@@H]23)[C@H]1C(=O)O, C13H19N5O3S:

41
N#CN1NC[C@@H](C(=O)N[C@@H]2NCC[C@@H]3SCC[C@@H]23)[C@H]1C(=O)O
H -0.4489 -3.6958 -0.4405
N 0.5166 0.6092 -0.1972
H -0.2961 3.6571 -1.1553
C -0.2531 3.2399 0.9624
H 1.9903 -0.4003 2.0337
H 0.6769 3.7892 1.0879
C -2.0443 2.5924 -0.4741
H 1.5608 -2.4700 3.1664
C 0.2436 -2.5445 -2.1342
H 0.7548 -4.5154 -1.4412
C 1.1538 -1.6436 0.4368
N -0.1104 -1.2270 -1.5856
H 2.4668 -2.8755 -0.7125
H -1.2362 5.0108 0.8843
N -1.3861 4.0966 1.2974
H 3.1746 -1.1369 0.9528
H -2.1168 -0.4874 -1.0889
C 2.3113 -2.5192 2.3804
C 0.4675 -3.5539 -1.0154
H -0.5724 -2.8629 -2.7810
C 2.2217 -1.2982 1.4611
H -2.4919 2.8297 -1.4356
H -0.2006 -0.5773 -2.3618
C -3.5625 3.2201 1.3073
O -2.2221 0.6717 0.9699
H 1.1518 -2.4897 -2.7493
N -2.4882 3.5309 0.5634
C 0.9395 -0.6781 -0.7115
H -0.2589 2.3856 1.6374
H 0.1903 -1.7630 0.9480
C -2.2913 1.1326 -0.1407
O -2.4204 0.4245 -1.2610
C 1.5562 -3.0006 -0.1179
O 0.6719 1.6412 -2.2060
S 1.9682 -3.9943 1.3461
N -4.5466 3.0003 1.8822
H 3.2918 -2.6199 2.8375
C 0.2872 1.6452 -1.0494
C -0.5043 2.8206 -0.4899
H 1.8748 -0.5254 -1.2627
H -0.0192 0.5815 0.6565

Rotational constants (GHz): 0.508, 0.149, 0.143